# Calculated electron affinities of radicals (gas phase, 298.15 K, machine-learned potential, ±0.6 kcal/mol)

radical: anion | electron affinity (kcal/mol)
[C]#CC1CCCC(CCO)C(Cl)C1: [C-]#CC1CCCC(CCO)C(Cl)C1 | 72.1
C#CC1CCCC(CC[O])C(Cl)C1: C#CC1CCCC(CC[O-])C(Cl)C1 | 52.2
[C]#CC1CCCC(F)C(CCO)CC1: [C-]#CC1CCCC(F)C(CCO)CC1 | 74.3
C#CC1CCCC(F)C(CC[O])CC1: C#CC1CCCC(F)C(CC[O-])CC1 | 49.1
[C]#CC1CCCC(N)(O)C1OCC: [C-]#CC1CCCC(N)(O)C1OCC | 72.7
C#CC1CCCC([NH])(O)C1OCC: C#CC1CCCC([NH-])(O)C1OCC | 40.0
C#CC1CCCC(N)([O])C1OCC: C#CC1CCCC(N)([O-])C1OCC | 55.2
[C]#CC1CCCC(OCC)C1: [C-]#CC1CCCC(OCC)C1 | 70.0
[C]#CC1CCCC1(C)NC(C)=O: [C-]#CC1CCCC1(C)NC(C)=O | 80.7
C#CC1CCCC1(C)[N]C(C)=O: C#CC1CCCC1(C)[N-]C(C)=O | 66.8
C#CC1CCCC1(C)NC([CH2])=O: C#CC1CCCC1(C)NC([CH2-])=O | 37.6
[C]#CC1CCCCC(NC(=O)Nc2ccc3nccnc3c2)C1: [C-]#CC1CCCCC(NC(=O)Nc2ccc3nccnc3c2)C1 | 88.1
C#CC1CCCCC([N]C(=O)Nc2ccc3nccnc3c2)C1: C#CC1CCCCC([N-]C(=O)Nc2ccc3nccnc3c2)C1 | 74.2
C#CC1CCCCC(NC(=O)[N]c2ccc3nccnc3c2)C1: C#CC1CCCCC(NC(=O)[N-]c2ccc3nccnc3c2)C1 | 67.5
[C]#CC1CCCCC(S)(NN)C1: [C-]#CC1CCCCC(S)(NN)C1 | 70.5
C#CC1CCCCC([S])(NN)C1: C#CC1CCCCC([S-])(NN)C1 | 60.4